**Geometry (computed, isolated molecules, Å, at the energy minimum)**

23
C10H9N3O
H -1.790 -2.814 3.357
H -3.695 -3.080 1.796
C -2.862 -2.453 1.514
O 2.787 1.523 0.189
N 1.169 1.439 -1.408
N -0.828 0.391 -1.630
H 0.879 1.768 -2.315
C -0.699 -1.513 2.081
H 3.646 3.525 -1.211
H 1.251 0.170 1.030
H 0.134 -1.394 2.760
N -1.809 -0.373 -1.263
H 3.905 2.187 -2.326
C -0.674 -0.836 0.834
H 2.518 3.261 -2.561
C 2.367 1.865 -0.899
C -1.770 -2.300 2.407
C 0.380 -0.008 0.421
H -3.675 -1.906 -0.399
C -1.763 -0.992 -0.051
C 0.247 0.579 -0.816
C 3.144 2.776 -1.815
C -2.862 -1.812 0.306
SMILES: CC(=O)Nc1cc2ccccc2nn1

20
C7H11NO
H 1.317 -1.044 1.964
O -0.967 0.471 -1.033
H 2.903 -0.895 1.082
C -0.520 2.854 0.247
C 1.131 -0.282 -0.111
C -0.023 1.729 0.753
H -2.382 -0.257 -2.217
H -0.750 -0.275 0.877
C -0.198 0.357 0.178
H -0.329 3.803 0.726
C 1.252 -1.778 -0.129
H 0.350 -2.341 0.054
N -2.082 -1.487 -0.542
H -1.120 2.849 -0.651
C -1.868 -0.484 -1.286
H 0.584 1.757 1.650
C 1.830 -0.991 1.014
H 1.752 0.277 -0.799
H 1.940 -2.214 -0.837
H -2.823 -2.050 -0.941
SMILES: C=C[C@@H](OC=N)C1CC1

27
C10H15OP
P 0.588 -2.013 -0.870
C 1.586 -3.167 -1.890
H -3.008 3.446 0.044
C -0.648 1.338 0.577
H -1.441 -2.809 -1.939
C 1.412 -0.457 -1.327
H -0.629 -1.620 -2.979
H 0.608 -0.226 1.205
C 0.280 0.976 3.536
H 2.588 -3.245 -1.473
C -1.747 1.800 0.394
C -3.074 2.370 0.191
H -0.475 0.380 3.048
H 1.130 -4.156 -1.865
H 1.926 -0.418 -2.284
H -1.544 -1.087 -1.553
H 0.232 1.087 4.607
C 1.261 1.602 2.886
H -3.549 1.936 -0.688
H 1.986 2.217 3.400
O 1.527 1.589 1.556
C 0.693 0.764 0.746
C -0.896 -1.866 -1.950
H -3.712 2.181 1.052
H 1.861 1.564 -0.919
H 1.656 -2.836 -2.928
C 1.390 0.649 -0.579
SMILES: C=CO[C@@H](C#CC)/C=C\P(C)C

31
C11H16N2OS
C 0.862 -1.951 -1.208
S 1.647 2.497 0.154
C -1.316 0.706 -0.728
C 0.953 2.947 2.577
H 0.995 3.169 3.632
H 1.642 -1.194 -1.215
H -0.607 0.352 1.127
C 0.111 -3.706 -0.211
H -0.792 -3.985 -0.755
H 3.091 2.910 2.073
C -1.235 -1.512 0.305
H -1.721 -1.853 1.220
H 2.243 -3.568 -0.682
H -2.002 2.632 -0.225
H 0.266 -4.407 0.607
C -0.034 2.525 0.513
C 0.101 -2.196 0.115
H 0.755 -1.991 0.966
N -0.593 2.706 -1.841
C -1.040 2.212 -0.551
H 1.296 -3.979 -2.122
C 1.283 -3.437 -1.180
O -1.766 0.293 -1.785
H -1.890 -1.735 -0.536
N -1.096 -0.068 0.354
C 2.058 2.813 1.786
H -1.120 2.229 -2.563
H -1.243 2.853 2.268
C -0.253 2.781 1.841
H 0.160 -1.746 -2.017
H -0.751 3.700 -1.920
SMILES: N[C@@H](C(=O)NCC1CCC1)c1cccs1

27
C8H17NO
C -0.695 -0.829 -0.204
H -0.703 -1.345 -1.166
H 1.936 -0.665 -0.887
O -1.178 -0.586 2.630
H -0.115 1.149 0.433
H 0.166 -2.700 0.475
N 0.066 1.035 -1.667
H -1.966 0.594 -1.932
C 0.175 0.424 -0.349
H 0.732 2.954 -1.025
C 1.575 -0.096 -0.026
C 1.332 -1.009 1.171
H 0.822 2.633 -2.769
C -1.302 1.454 -1.927
H -1.668 2.172 -1.175
H 1.985 1.879 -1.681
H -1.353 1.929 -2.906
C -0.014 -1.701 0.875
H -1.782 -2.416 1.862
H 1.232 -0.405 2.073
C -0.865 -1.876 2.116
H -0.316 -2.461 2.862
H 2.138 -1.723 1.334
C 0.947 2.184 -1.784
H -1.723 -0.591 0.066
H 2.295 0.691 0.191
H -1.721 -0.694 3.411
SMILES: CN(C)[C@@H]1CC[C@@H](CO)C1